## Reaction enthalpies from bond strengths (computed, isolated molecules, 298.15 K, bond dissociation enthalpies in kJ/mol, ±3 kJ/mol)

CC(C)c1ccc2ccc(C3CC3)nc2c1 + water (O) → 2-propanol (CC(C)O) + c1ccc2nc(C3CC3)ccc2c1; broken C-C in CC(C)c1ccc2ccc(C3CC3)nc2c1 423.1, O-H in water (O) 496.4; formed C-O in 2-propanol (CC(C)O) 398.9, C-H in c1ccc2nc(C3CC3)ccc2c1 471.1; ΔH 919.5 - 870.0 = 49.5 kJ/mol

FC(F)(F)N1CCC(C2CC2)C1 + chlorine (ClCl) → FC(F)(F)N1CCC(Cl)(C2CC2)C1 + hydrogen chloride (Cl); broken C-H in FC(F)(F)N1CCC(C2CC2)C1 393.4, Cl-Cl in chlorine (ClCl) 242.0; formed C-Cl in FC(F)(F)N1CCC(Cl)(C2CC2)C1 335.7, H-Cl in hydrogen chloride (Cl) 431.1; ΔH 635.4 - 766.8 = -131.4 kJ/mol